**Computed bonds broken and formed (gas phase, 298.15 K, bond dissociation enthalpies in kcal/mol, ±0.5 kcal/mol)**

C=CCC(=O)CCC + chloromethane (CCl) → C=CCC(=O)CC(C)C + hydrogen chloride (Cl)
Broken: C-H in C=CCC(=O)CCC 99.0, C-Cl in chloromethane (CCl) 83.6
Formed: C-C in C=CCC(=O)CC(C)C 88.7, H-Cl in hydrogen chloride (Cl) 103.0
ΔH = 182.6 - 191.7 = -9.1 kcal/mol

C=CCC(=O)CF + hydrogen peroxide (OO) → O=C(CO)CF + vinyl alcohol (C=CO)
Broken: C-C in C=CCC(=O)CF 93.5, O-O in hydrogen peroxide (OO) 50.1
Formed: C-O in O=C(CO)CF 88.6, C-O in vinyl alcohol (C=CO) 109.7
ΔH = 143.6 - 198.3 = -54.7 kcal/mol

C=CCC(=O)C[N+](=O)[O-] + chloromethane (CCl) → CC(=O)C[N+](=O)[O-] + C=CCCl
Broken: C-C in C=CCC(=O)C[N+](=O)[O-] 70.8, C-Cl in chloromethane (CCl) 83.6
Formed: C-C in CC(=O)C[N+](=O)[O-] 86.9, C-Cl in C=CCCl 69.4
ΔH = 154.4 - 156.3 = -1.9 kcal/mol